Computed bonds broken and formed (isolated molecules, 298.15 K, bond dissociation enthalpies in kJ/mol, from a machine-learned potential, ±2 kJ/mol)

Oc1nccc(Br)n1 + O → OO + Brc1ccncn1: ΔH 324 kJ/mol
  broken: O-C in Oc1nccc(Br)n1 496, O-H in O 496
  formed: O-O in OO 210, C-H in Brc1ccncn1 458

Oc1nccc(C(F)(F)F)n1 + F → FF + Oc1nccc(C(F)F)n1: ΔH 507 kJ/mol
  broken: F-C in Oc1nccc(C(F)(F)F)n1 493, F-H in F 570
  formed: F-F in FF 160, C-H in Oc1nccc(C(F)F)n1 396

Oc1nccc(Cl)n1 + F → Oc1nccc(F)n1 + Cl: ΔH -5 kJ/mol
  broken: C-Cl in Oc1nccc(Cl)n1 386, F-H in F 570
  formed: C-F in Oc1nccc(F)n1 530, Cl-H in Cl 431